Reaction enthalpies from bond strengths (calculated, gas phase, 298.15 K, bond dissociation enthalpies in kJ/mol, ±2 kJ/mol):

COCCCCO + OO → O + COCC(O)CCO; broken H-C in COCCCCO 412.7, O-O in OO 209.5; formed H-O in O 496.4, C-O in COCC(O)CCO 398.8; ΔH 622.2 - 895.2 = -273.0 kJ/mol